Computed bond lengths and angles of C=C[C@H]([SiH3])OC(=O)COc1ccccc1 (isolated molecules, atoms numbered as in the SMILES, hydrogens last):

bond: length (Å)
C1=C2: 1.332
C2-C3: 1.492
C3-Si4: 1.897
C3-O5: 1.448
O5-C6: 1.335
C6=O7: 1.204
C6-C8: 1.520
C8-O9: 1.403
O9-C10: 1.367
C10:C11: 1.394
C11:C12: 1.385
C12:C13: 1.394
C13:C14: 1.386
C14:C15: 1.395
C15:C10: 1.391
C1-H16: 1.080
C1-H17: 1.080
C2-H18: 1.085
C3-H19: 1.092
Si4-H20: 1.475
Si4-H21: 1.473
Si4-H22: 1.476
C8-H23: 1.091
C8-H24: 1.089
C11-H25: 1.080
C12-H26: 1.081
C13-H27: 1.080
C14-H28: 1.081
C15-H29: 1.080

angle: value (degrees)
C1-C2-C3: 125.9
C2-C3-Si4: 112.5
C2-C3-O5: 109.8
Si4-C3-O5: 106.9
C3-O5-C6: 116.6
O5-C6-O7: 125.7
O5-C6-C8: 112.2
O7-C6-C8: 122.1
C6-C8-O9: 115.1
C8-O9-C10: 117.0
O9-C10-C11: 115.4
O9-C10-C15: 124.3
C11-C10-C15: 120.3
C10-C11-C12: 119.8